Calculated geometry and vibrations of BrC/C=C\CC1CC1, C7H11Br (isolated molecules, Å, at the energy minimum):

19
BrC/C=C\CC1CC1
H 3.530 -0.248 -0.924
H 0.255 2.291 -0.562
H -2.039 1.237 0.375
C -1.430 0.359 0.546
C 1.722 0.898 -1.010
H -1.522 -1.416 1.867
Br 1.943 -1.723 -2.107
C -1.768 -0.853 -0.271
C 2.461 -0.366 -0.781
H 2.058 1.493 -1.850
H 2.266 -0.821 0.182
H 0.515 -0.305 1.093
C 0.692 1.338 -0.280
H -2.578 -0.782 -0.981
C 0.021 0.639 0.861
H -0.946 -1.482 -0.581
H 0.084 1.260 1.759
C -2.112 -0.810 1.195
H -3.151 -0.708 1.469

Frequencies (harmonic, cm-1): 31, 37, 77, 149, 230, 285, 350, 373, 479, 544, 622, 754, 780, 816, 846, 878, 921, 945, 985, 1001, 1016, 1050, 1072, 1079, 1129, 1138, 1201, 1207, 1227, 1234, 1267, 1294, 1315, 1417, 1440, 1475, 1484, 1499, 1522, 1705, 3026, 3082, 3118, 3140, 3143, 3145, 3156, 3172, 3190, 3227, 3240
Zero-point energy: 427.7 kJ/mol
Entropy at 298.15 K (vibrations below 60 cm^-1 counted as 60): 404.8 J/(mol K)
Rotational constants (GHz): 2.254, 0.673, 0.557